## Geometry of CS(=O)(=O)/C=C/[C@@H](O)CC(=O)O, C6H10O5S, calculated (isolated molecules, Å, at the energy minimum)

22
CS(=O)(=O)/C=C/[C@@H](O)CC(=O)O
C -1.31 -2.44 -2.52
S -1.32 -2.61 -0.77
O -2.58 -2.13 -0.28
O -0.89 -3.94 -0.46
C -0.07 -1.50 -0.25
C -0.38 -0.47 0.53
C 0.62 0.49 1.07
O 1.90 0.16 0.57
C 0.23 1.92 0.71
C 1.19 2.92 1.30
O 2.24 2.65 1.82
O 0.75 4.18 1.18
H -1.59 -1.42 -2.78
H -0.31 -2.69 -2.90
H -2.04 -3.15 -2.90
H 0.95 -1.75 -0.53
H -1.42 -0.31 0.79
H 0.62 0.40 2.17
H 2.52 0.76 1.00
H -0.78 2.16 1.06
H 0.24 2.05 -0.37
H 1.43 4.75 1.55

Rotational constants (GHz): 2.300, 0.295, 0.283